**Computed isomers of C5H9N3O4 (isolated molecules, 298.15 K, from a machine-learned potential, ±0.02 eV)**

{"isomer": "O=[N+]([O-])[C@@H]1CCC[C@@H]([N+](=O)[O-])N1", "enthalpy_above_the_lowest_of_these_ev": 6.714}
{"isomer": "NCN1CC[C@@]1(C(=O)O)[N+](=O)[O-]", "enthalpy_above_the_lowest_of_these_ev": 4.970}
{"isomer": "NC(=O)CNC(=O)[C@@H](N)C(=O)O", "enthalpy_above_the_lowest_of_these_ev": 0.000}